Tautomers, computed (isolated molecules, 298.15 K, ±1.4 kJ/mol):

{"tautomer_a": "NC=C(O)C1CC1", "tautomer_b": "N=CC(O)C1CC1", "delta_h_a_to_b_kj_per_mol": 0, "delta_g_a_to_b_kj_per_mol": 2}
{"tautomer_a": "NC=C(O)C1CC1", "tautomer_b": "NCC(O)=C1CC1", "delta_h_a_to_b_kj_per_mol": 55, "delta_g_a_to_b_kj_per_mol": 54}
{"tautomer_a": "NC=C(O)C1CC1", "tautomer_b": "NCC(=O)C1CC1", "delta_h_a_to_b_kj_per_mol": -43, "delta_g_a_to_b_kj_per_mol": -45}